Computed conformers (gas phase, atoms numbered as in the SMILES, hydrogens last, ±0.1 kcal/mol)

CC(=O)N/C=C/C(C)(C)C

conformer: shape | relative energy (kcal/mol)
1: C1-C2-N4-C5 -178°; C2-N4-C5-C6 180°; C5-C6-C7-C8 -121° | 0.00
2: C1-C2-N4-C5 0°; C2-N4-C5-C6 -180°; C5-C6-C7-C8 -121° | 1.38
3: C1-C2-N4-C5 -177°; C2-N4-C5-C6 -2°; C5-C6-C7-C8 -1° | 2.22
4: C1-C2-N4-C5 0°; C2-N4-C5-C6 1°; C5-C6-C7-C8 120° | 5.03

C#Cc1c([N+](=O)[O-])ccc(CCO)c1C#N

1: C3-C4-N5-O6 149°; C9-C10-C11-C12 91°; C10-C11-C12-O13 -64°; C11-C12-O13-H24 175° | 0.00
2: C3-C4-N5-O6 31°; C9-C10-C11-C12 -88°; C10-C11-C12-O13 -56°; C11-C12-O13-H24 -62° | 0.06
3: C3-C4-N5-O6 -151°; C9-C10-C11-C12 -95°; C10-C11-C12-O13 180°; C11-C12-O13-H24 74° | 0.82
4: C3-C4-N5-O6 -148°; C9-C10-C11-C12 -95°; C10-C11-C12-O13 176°; C11-C12-O13-H24 173° | 1.25

FC(F)(F)O[C@H]1CNC[C@H](C(F)(F)F)C1

1: F1-C2-O5-C6 -56°; C2-O5-C6-C7 104°; C9-C10-C11-F12 60°; O5 on C6 equatorial; C11 on C10 axial | 0.00
2: F1-C2-O5-C6 -62°; C2-O5-C6-C7 134°; C9-C10-C11-F12 -61°; O5 on C6 equatorial; C11 on C10 axial | 0.01
3: F1-C2-O5-C6 78°; C2-O5-C6-C7 171°; C9-C10-C11-F12 -60°; O5 on C6 equatorial; C11 on C10 axial | 0.92
4: F1-C2-O5-C6 -49°; C2-O5-C6-C7 -38°; C9-C10-C11-F12 59°; O5 on C6 equatorial; C11 on C10 axial | 3.29
5: F1-C2-O5-C6 -176°; C2-O5-C6-C7 89°; C9-C10-C11-F12 55° | 3.81

FC(F)(F)O[C@H]1CNC[C@@H](C(F)(F)F)C1

1: F1-C2-O5-C6 64°; C2-O5-C6-C7 104°; C9-C10-C11-F12 -57°; O5 on C6 equatorial; C11 on C10 equatorial | 0.00
2: F1-C2-O5-C6 -63°; C2-O5-C6-C7 133°; C9-C10-C11-F12 -177°; O5 on C6 equatorial; C11 on C10 equatorial | 0.05
3: F1-C2-O5-C6 64°; C2-O5-C6-C7 104°; C9-C10-C11-F12 62°; O5 on C6 equatorial; C11 on C10 equatorial | 0.84
4: F1-C2-O5-C6 -63°; C2-O5-C6-C7 137°; C9-C10-C11-F12 -178°; O5 on C6 equatorial; C11 on C10 equatorial | 0.89
5: F1-C2-O5-C6 -164°; C2-O5-C6-C7 170°; C9-C10-C11-F12 -178°; O5 on C6 equatorial; C11 on C10 equatorial | 1.71

C=C(C)[C@H]1C=CCC[C@H]1c1ccc(OC)cc1

1: C1-C2-C4-C5 -35°; C8-C9-C10-C11 -153°; C12-C13-O14-C15 179° | 0.00
2: C1-C2-C4-C5 -8°; C8-C9-C10-C11 -95°; C12-C13-O14-C15 180° | 1.16
3: C1-C2-C4-C5 -9°; C8-C9-C10-C11 -96°; C12-C13-O14-C15 -1° | 1.20

C=C(C)[C@H]1C=CCC[C@@H]1c1ccc(OC)cc1

1: C1-C2-C4-C5 118°; C8-C9-C10-C11 -59°; C12-C13-O14-C15 -179° | 0.00
2: C1-C2-C4-C5 -42°; C8-C9-C10-C11 -53°; C12-C13-O14-C15 -179° | 0.22
3: C1-C2-C4-C5 -26°; C8-C9-C10-C11 -99°; C12-C13-O14-C15 0° | 0.75
4: C1-C2-C4-C5 -26°; C8-C9-C10-C11 -95°; C12-C13-O14-C15 -180° | 0.87